**Isomers (computed, isolated molecules, 298.15 K)**

**C9H10O (±0.009 eV)**

isomer: enthalpy above the lowest of these (eV)
C#CC/C=C/C(=C)[C@@H]1CO1: 0.000
C#CC/C=C\C(=C)[C@@H]1CO1: 0.146

**C3H7NO2SSi (±0.016 eV)**

O=C(C[SiH3])O/N=C\S: 0.000
O=C(CS)O/N=C\[SiH3]: 0.369

**C12H20F2N4O3S (±0.014 eV)**

NC[C@@]1(Cc2nc(O)ns2)C[C@@H](CO)CN[C@@H](OC(F)F)C1: 0.000
NC[C@@]1(Cc2nc(O)ns2)C[C@H](CO)CN[C@H](OC(F)F)C1: 0.098
NC[C@@]1(Cc2nc(O)ns2)C[C@H](CO)CN[C@@H](OC(F)F)C1: 0.106
NC[C@@]1(Cc2nc(O)ns2)C[C@@H](CO)CN[C@H](OC(F)F)C1: 0.145

**C5H8BF3O4 (±0.02 eV)**

CC(=O)O[C@@H](CB(O)O)C(F)(F)F: 0.000
CC(=O)O[C@@H](CC(F)(F)F)B(O)O: 0.060

**C6H11NOS (±0.018 eV)**

CS/C=C\CNC(C)=O: 0.000
CC[C@@](O)(C#N)CSC: 0.050
CC(=O)CCC(=S)CN: 0.286
CS/N=C/C=C/CCO: 1.131
CC/C=C/C=N/[S@@](C)=O: 1.143
CC#CC[C@@](N)(O)SC: 1.277
COC/N=C/C=C/SC: 1.425
C[S@@](=O)/C=C/C=C/CN: 1.683
C=C(C)C/C(=N\O)SC: 1.797
C#CCC[C@@H](N)[S@@](C)=O: 2.151
C#CC[C@@H](N)C[S@](C)=O: 2.188
C[S@@](=O)CC=C=CCN: 2.252

**C9H11OP (±0.02 eV)**

CP(C)c1cccc(C=O)c1: 0.000
CP(C)c1ccc(C=O)cc1: 0.009
CC#Cc1ccc(P(C)C)o1: 1.918